## Bond dissociation enthalpies of CC(=O)c1cccc2cc(C(F)(F)F)[nH]c12 (computed, isolated molecules, 298.15 K, ±0.6 kcal/mol)

| bond | radicals formed | bond dissociation enthalpy (kcal/mol) |
| --- | --- | --- |
| C-C | methyl radical ([CH3]) + O=[C]c1cccc2cc(C(F)(F)F)[nH]c12 | 87.1 |
| C-C | acetyl radical (C[C]=O) + FC(F)(F)c1cc2ccc[c]c2[nH]1 | 104.2 |
| C-C | CC(=O)c1cccc2c[c][nH]c12 + F[C](F)F | 115.6 |
| C-F | CC(=O)c1cccc2cc([C](F)F)[nH]c12 + fluorine atom ([F]) | 117.9 |
| C-H | [CH2]C(=O)c1cccc2cc(C(F)(F)F)[nH]c12 + hydrogen atom ([H]) | 96.7 |
| C-H | CC(=O)c1[c]ccc2cc(C(F)(F)F)[nH]c12 + hydrogen atom ([H]) | 112.5 |
| C-H | CC(=O)c1c[c]cc2cc(C(F)(F)F)[nH]c12 + hydrogen atom ([H]) | 113.5 |
| C-H | CC(=O)c1cc[c]c2cc(C(F)(F)F)[nH]c12 + hydrogen atom ([H]) | 113.4 |
| C-H | CC(=O)c1cccc2[c]c(C(F)(F)F)[nH]c12 + hydrogen atom ([H]) | 121.1 |
| N-H | CC(=O)c1cccc2c1[N]C(C(F)(F)F)=C2 + hydrogen atom ([H]) | 99.2 |